Reaction energies, computed (gas phase, 298.15 K, from a machine-learned potential, ±0.7 kcal/mol)

reaction	type	reaction enthalpy (kcal/mol)
CC(=O)NCC=NC[N+](=O)[O-] + 3 [H][H] (hydrogen) ⇌ CC(=O)NCC=NCN + 2 O (water)	reduction of the nitro group with hydrogen	-108.9
N#Cc1cccc(NCS)c1 + O[N+](=O)[O-] (nitric acid) ⇌ N#Cc1cccc(NCS)c1[N+](=O)[O-] + O (water)	nitration of the aromatic ring with nitric acid	-23.6